# Deprotonation enthalpies (calculated, isolated molecules, 298.15 K, from a machine-learned potential, ±0.6 kcal/mol)

## CCc1ccc2c(C(C)(C)C)c[nH]c2c1

ion formed	atom	deprotonation enthalpy (kcal/mol)
CCc1ccc2c(C(C)(C)C)c[n-]c2c1	N	349.4

## CCc1ccc2c(C(C)=O)c[nH]c2c1

ion formed	atom	deprotonation enthalpy (kcal/mol)
CCc1ccc2c(C(C)=O)c[n-]c2c1	N	336.9
[CH2-]C(=O)c1c[nH]c2cc(CC)ccc12	C	367.9

## CCc1ccc2c(C(C)C)c[nH]c2c1

ion formed	atom	deprotonation enthalpy (kcal/mol)
CCc1ccc2c(C(C)C)c[n-]c2c1	N	350.1

## CCc1ccc2c(C3CC3)c[nH]c2c1

ion formed	atom	deprotonation enthalpy (kcal/mol)
CCc1ccc2c(C3CC3)c[n-]c2c1	N	349.5